**Calculated conformers of OB(O)[C@@H]1C=C[C@@H](c2ccc(Cl)cc2)C=C1 (gas phase, atoms numbered as in the SMILES, hydrogens last, from a machine-learned potential, ±0.4 kJ/mol)**

| conformer | shape | ΔE (kJ/mol) |
| --- | --- | --- |
| 1 | H17-O1-B2-O3 1°; O1-B2-O3-H18 -180°; O1-B2-C4-C5 -157°; C6-C7-C8-C9 -118° | 0.0 |
| 2 | H17-O1-B2-O3 0°; O1-B2-O3-H18 0°; O1-B2-C4-C5 154°; C6-C7-C8-C9 64° | 18.3 |
| 3 | H17-O1-B2-O3 0°; O1-B2-O3-H18 0°; O1-B2-C4-C5 159°; C6-C7-C8-C9 65° | 18.3 |